Conformers (calculated, gas phase, atoms numbered as in the SMILES, hydrogens last, from a machine-learned potential, ±0.1 kcal/mol)

N#C[C@H]1[C@H](CCO)CCCN[C@@H]2[C@@H]1[C@@H]1CNCN[C@@H]1N2C(F)F

conformer	shape	ΔE (kcal/mol)
1	C3-C4-C5-C6 82°; C4-C5-C6-O7 -53°; C5-C6-O7-H30 -67°; C19-N20-C21-F22 57°; C13 on C14 axial; N20 on C19 equatorial	0.00
2	C3-C4-C5-C6 73°; C4-C5-C6-O7 60°; C5-C6-O7-H30 174°; C19-N20-C21-F22 58°; C13 on C14 axial; N20 on C19 equatorial	2.40
3	C3-C4-C5-C6 171°; C4-C5-C6-O7 79°; C5-C6-O7-H30 67°; C19-N20-C21-F22 57°; C13 on C14 axial; N20 on C19 equatorial	4.12
4	C3-C4-C5-C6 173°; C4-C5-C6-O7 -176°; C5-C6-O7-H30 54°; C19-N20-C21-F22 -61°; C13 on C14 axial; N20 on C19 equatorial	5.62
5	C3-C4-C5-C6 -71°; C4-C5-C6-O7 -89°; C5-C6-O7-H30 -176°; C19-N20-C21-F22 -61°; C13 on C14 axial; N20 on C19 equatorial	6.07

N#C[C@H]1[C@H](CO)CC[C@H]2OCC[C@]21C#Cc1nnc[nH]1

conformer	shape	ΔE (kcal/mol)
1	C3-C4-C5-O6 53°; C4-C5-O6-H25 -148°; C2 on C3 axial; C5 on C4 axial; O10 on C9 axial; C12 on C13 equatorial; C14 on C13 axial; hydrogen bond O6-H···N17 2.06 Å	0.00
2	C3-C4-C5-O6 -60°; C4-C5-O6-H25 173°; C2 on C3 equatorial; C5 on C4 equatorial; O10 on C9 equatorial; C12 on C13 axial; C14 on C13 equatorial	3.82
3	C3-C4-C5-O6 -61°; C4-C5-O6-H25 168°; C2 on C3 equatorial; C5 on C4 equatorial; O10 on C9 equatorial; C12 on C13 axial; C14 on C13 equatorial	4.53
4	C3-C4-C5-O6 -58°; C4-C5-O6-H25 -79°; C2 on C3 equatorial; C5 on C4 equatorial; O10 on C9 equatorial; C12 on C13 axial; C14 on C13 equatorial	4.71
5	C3-C4-C5-O6 177°; C4-C5-O6-H25 -173°; C2 on C3 equatorial; C5 on C4 equatorial; O10 on C9 equatorial; C12 on C13 axial; C14 on C13 equatorial	5.05

N#C[C@H]1[C@H](CO)CC[C@@H]2OCC[C@@]12C#Cc1nnc[nH]1

conformer	shape	ΔE (kcal/mol)
1	C3-C4-C5-O6 45°; C4-C5-O6-H25 -145°; C2 on C3 axial; C5 on C4 axial; O10 on C9 equatorial; C12 on C13 equatorial; C14 on C13 axial; hydrogen bond O6-H···N17 2.05 Å	0.00
2	C3-C4-C5-O6 46°; C4-C5-O6-H25 72°; C2 on C3 axial; C5 on C4 axial; O10 on C9 equatorial; C12 on C13 equatorial; C14 on C13 axial; hydrogen bond N20-H···O6 2.02 Å	1.68
3	C3-C4-C5-O6 48°; C4-C5-O6-H25 162°; C2 on C3 axial; C5 on C4 axial; O10 on C9 equatorial; C12 on C13 equatorial; C14 on C13 axial	5.24

N#C[C@H]1[C@H](Cl)CC[C@H]1/C=C/[C@@H](O)Oc1nn[nH]n1

conformer	shape	ΔE (kcal/mol)
1	C7-C8-C9-C10 -122°; C9-C10-C11-O12 8°; C10-C11-O12-H29 -169°; C10-C11-O13-C14 174°; C11-O13-C14-N15 6°; hydrogen bond O12-H···N15 2.15 Å	0.00
2	C7-C8-C9-C10 -140°; C9-C10-C11-O12 -11°; C10-C11-O12-H29 63°; C10-C11-O13-C14 -63°; C11-O13-C14-N15 152°; hydrogen bond O12-H···N18 2.03 Å	0.33
3	C7-C8-C9-C10 -122°; C9-C10-C11-O12 -134°; C10-C11-O12-H29 -167°; C10-C11-O13-C14 173°; C11-O13-C14-N15 8°; hydrogen bond O12-H···N15 2.16 Å	0.33
4	C7-C8-C9-C10 -21°; C9-C10-C11-O12 -158°; C10-C11-O12-H29 60°; C10-C11-O13-C14 -61°; C11-O13-C14-N15 -26°; hydrogen bond O12-H···N15 2.05 Å	0.71
5	C7-C8-C9-C10 -121°; C9-C10-C11-O12 126°; C10-C11-O12-H29 -171°; C10-C11-O13-C14 175°; C11-O13-C14-N15 -174°; hydrogen bond O12-H···N18 2.18 Å	1.26

N#C[C@H]1[C@@H](/C=C/[C@@H](O)Oc2nn[nH]n2)CC[C@H]1Cl

conformer	shape	ΔE (kcal/mol)
1	C3-C4-C5-C6 -105°; C5-C6-C7-O8 -140°; C6-C7-O8-H24 60°; C6-C7-O9-C10 -63°; C7-O9-C10-N11 -22°; hydrogen bond O8-H···N11 2.06 Å	0.00
2	C3-C4-C5-C6 131°; C5-C6-C7-O8 10°; C6-C7-O8-H24 59°; C6-C7-O9-C10 -57°; C7-O9-C10-N11 153°; hydrogen bond O8-H···N14 2.11 Å	0.20
3	C3-C4-C5-C6 -122°; C5-C6-C7-O8 125°; C6-C7-O8-H24 -170°; C6-C7-O9-C10 175°; C7-O9-C10-N11 7°; hydrogen bond O8-H···N11 2.14 Å	0.51
4	C3-C4-C5-C6 -120°; C5-C6-C7-O8 15°; C6-C7-O8-H24 -167°; C6-C7-O9-C10 173°; C7-O9-C10-N11 7°; hydrogen bond O8-H···N11 2.17 Å	0.82
5	C3-C4-C5-C6 -128°; C5-C6-C7-O8 119°; C6-C7-O8-H24 -171°; C6-C7-O9-C10 174°; C7-O9-C10-N11 7°; hydrogen bond O8-H···N11 2.15 Å	1.21

N#C[C@H]1[C@H]2[C@H](CN[C@@H]1F)CSC[C@H]2F

conformer	shape	ΔE (kcal/mol)
1	C2 on C3 equatorial; C13 on C4 equatorial; C10 on C5 equatorial; F9 on C8 equatorial; C3 on C4 equatorial; C6 on C5 equatorial; F14 on C13 axial	0.00
2	differs in other angles	2.49
3	differs in other angles	4.18
4	differs in other angles	4.54